# Bond strengths (computed, gas phase, 298.15 K, ±0.03 eV)

## N#Cc1ccc2ccc(C(=O)O)nc2c1

bond,radicals formed,bond dissociation enthalpy (eV)
C-C,N#Cc1ccc2cc[c]nc2c1 + O=[C]O,4.375
C-O,N#Cc1ccc2ccc([C]=O)nc2c1 + [OH],4.882
O-H,N#Cc1ccc2ccc(C([O])=O)nc2c1 + [H],4.898
C-H,N#Cc1ccc2[c]cc(C(=O)O)nc2c1 + [H],4.918
C-H,N#Cc1c[c]c2ccc(C(=O)O)nc2c1 + [H],4.943
C-H,N#Cc1[c]cc2ccc(C(=O)O)nc2c1 + [H],4.995
C-H,N#Cc1ccc2c[c]c(C(=O)O)nc2c1 + [H],5.043
C-H,N#Cc1[c]c2nc(C(=O)O)ccc2cc1 + [H],5.068
C-C,[C]#N + O=C(O)c1ccc2cc[c]cc2n1,5.728

## N#Cc1ccc2ccc(C(N)=O)cc2n1

bond,radicals formed,bond dissociation enthalpy (eV)
C-N,N#Cc1ccc2ccc([C]=O)cc2n1 + [NH2],4.302
C-C,N#Cc1ccc2cc[c]cc2n1 + N[C]=O,4.368
N-H,N#Cc1ccc2ccc(C([NH])=O)cc2n1 + [H],4.826
C-H,N#Cc1ccc2c[c]c(C(N)=O)cc2n1 + [H],4.889
C-H,N#Cc1c[c]c2ccc(C(N)=O)cc2n1 + [H],4.918
C-H,N#Cc1ccc2[c]cc(C(N)=O)cc2n1 + [H],4.918
C-H,N#Cc1ccc2ccc(C(N)=O)[c]c2n1 + [H],4.921
C-H,N#Cc1[c]cc2ccc(C(N)=O)cc2n1 + [H],4.982
C-C,[C]#N + NC(=O)c1ccc2cc[c]nc2c1,5.411

## N#Cc1ccc2ccc(C3CC3)cc2n1

bond,radicals formed,bond dissociation enthalpy (eV)
C-H,N#Cc1ccc2ccc([C]3CC3)cc2n1 + [H],4.204
C-H,N#Cc1ccc2ccc(C3[CH]C3)cc2n1 + [H],4.708
C-H,N#Cc1ccc2c[c]c(C3CC3)cc2n1 + [H],4.874
C-H,N#Cc1c[c]c2ccc(C3CC3)cc2n1 + [H],4.902
C-H,N#Cc1ccc2[c]cc(C3CC3)cc2n1 + [H],4.904
C-C,N#Cc1ccc2cc[c]cc2n1 + [CH]1CC1,4.936
C-H,N#Cc1[c]cc2ccc(C3CC3)cc2n1 + [H],4.978
C-H,N#Cc1ccc2ccc(C3CC3)[c]c2n1 + [H],4.992
C-C,[C]#N + [c]1ccc2ccc(C3CC3)cc2n1,5.429